Conformers of C=C[C@H](N/C=C\c1ccco1)c1ccc(F)cc1, computed (gas phase, atoms numbered as in the SMILES, hydrogens last, from a machine-learned potential, ±0.4 kJ/mol)

conformer	shape	ΔE (kJ/mol)
1	C1-C2-C3-N4 125°; C2-C3-N4-C5 169°; C3-N4-C5-C6 152°; C5-C6-C7-C8 -180°; C2-C3-C12-C13 -83°	0.0
2	C1-C2-C3-N4 -119°; C2-C3-N4-C5 177°; C3-N4-C5-C6 -154°; C5-C6-C7-C8 -180°; C2-C3-C12-C13 81°	1.2
3	C1-C2-C3-N4 10°; C2-C3-N4-C5 74°; C3-N4-C5-C6 161°; C5-C6-C7-C8 179°; C2-C3-C12-C13 61°	3.0
4	C1-C2-C3-N4 -6°; C2-C3-N4-C5 167°; C3-N4-C5-C6 151°; C5-C6-C7-C8 -179°; C2-C3-C12-C13 -124°	3.4